Calculated conformers of O=P(O)(O)O[P@@](=O)(O)OCC1CC1 (gas phase, atoms numbered as in the SMILES, hydrogens last, machine-learned potential, ±0.1 kcal/mol):

| conformer | shape | ΔE (kcal/mol) |
| --- | --- | --- |
| 1 | O1-P2-O3-H14 76°; O1-P2-O4-H15 -15°; O1-P2-O5-P6 -57°; P2-O5-P6-O7 -54°; O5-P6-O8-H16 -46°; hydrogen bond O3-H···O7 1.95 Å; hydrogen bond O8-H···O1 2.02 Å | 0.00 |
| 2 | O1-P2-O3-H14 -74°; O1-P2-O4-H15 18°; O1-P2-O5-P6 44°; P2-O5-P6-O7 176°; O5-P6-O8-H16 37°; hydrogen bond O8-H···O1 1.87 Å | 3.09 |
| 3 | O1-P2-O3-H14 15°; O1-P2-O4-H15 -157°; O1-P2-O5-P6 168°; P2-O5-P6-O7 -22°; O5-P6-O8-H16 -108°; hydrogen bond O4-H···O7 1.77 Å | 3.62 |
| 4 | O1-P2-O3-H14 11°; O1-P2-O4-H15 -159°; O1-P2-O5-P6 173°; P2-O5-P6-O7 -26°; O5-P6-O8-H16 -94°; hydrogen bond O4-H···O7 1.80 Å | 4.50 |
| 5 | O1-P2-O3-H14 14°; O1-P2-O4-H15 -157°; O1-P2-O5-P6 169°; P2-O5-P6-O7 -25°; O5-P6-O8-H16 -106°; hydrogen bond O4-H···O7 1.77 Å | 4.61 |